Computed positions (Å), relaxed molecules. Atoms in the order of the SMILES, hydrogens last

C=CCC[SiH2]CF

atom,x (Å),y (Å),z (Å)
C1,-0.465,-1.569,1.789
C2,-1.194,-1.113,0.771
C3,-0.731,-1.057,-0.651
C4,-0.811,0.362,-1.239
Si5,0.207,1.641,-0.327
C6,1.933,0.951,0.010
F7,2.470,0.443,-1.185
H8,-0.850,-1.582,2.798
H9,0.534,-1.954,1.632
H10,-2.194,-0.736,0.965
H11,-1.348,-1.725,-1.257
H12,0.293,-1.428,-0.714
H13,-0.471,0.347,-2.276
H14,-1.852,0.698,-1.262
H15,-0.379,2.010,0.979
H16,0.328,2.862,-1.150
H17,2.620,1.711,0.384
H18,1.908,0.134,0.733

Bonds of each atom but hydrogen, with their lengths:
C1: C2 1.333, H8 1.080, H9 1.082
C2: C1 1.333, C3 1.497, H10 1.086
C3: C2 1.497, C4 1.538, H11 1.093, H12 1.091
C4: C3 1.538, Si5 1.872, H13 1.091, H14 1.094
Si5: C4 1.872, C6 1.889, H15 1.478, H16 1.477
C6: Si5 1.889, F7 1.405, H17 1.091, H18 1.091
F7: C6 1.405

CS(=O)(=O)COC(=O)OCCC(=O)O

atom,x (Å),y (Å),z (Å)
C1,0.675,-2.619,-0.053
S2,-0.713,-2.133,-1.011
O3,-1.539,-3.272,-1.273
O4,-0.260,-1.325,-2.112
C5,-1.712,-1.100,0.067
O6,-1.117,0.143,0.371
C7,-0.499,0.212,1.579
O8,-0.393,-0.704,2.338
O9,-0.044,1.428,1.841
C10,-0.111,2.490,0.869
C11,1.165,2.541,0.040
C12,1.303,1.274,-0.755
O13,1.918,0.309,-0.365
O14,0.603,1.305,-1.887
H15,1.225,-3.311,-0.688
H16,0.321,-3.113,0.847
H17,1.280,-1.743,0.168
H18,-1.938,-1.669,0.965
H19,-2.608,-0.908,-0.519
H20,-0.204,3.392,1.466
H21,-0.989,2.375,0.242
H22,2.025,2.641,0.696
H23,1.101,3.400,-0.628
H24,0.510,0.384,-2.199

Bonds of each atom but hydrogen, with their lengths:
C1: S2 1.755, H15 1.088, H16 1.086, H17 1.087
S2: C1 1.755, O3 1.431, O4 1.439, C5 1.796
O3: S2 1.431
O4: S2 1.439
C5: S2 1.796, O6 1.411, H18 1.087, H19 1.088
O6: C5 1.411, C7 1.359
C7: O6 1.359, O8 1.194, O9 1.325
O8: C7 1.194
O9: C7 1.325, C10 1.441
C10: O9 1.441, C11 1.523, H20 1.086, H21 1.085
C11: C10 1.523, C12 1.502, H22 1.086, H23 1.090
C12: C11 1.502, O13 1.209, O14 1.331
O13: C12 1.209
O14: C12 1.331, H24 0.977